Relaxed molecules, calculated positions (Å). Atoms in the order of the SMILES, hydrogens last

CS[C@@H](F)Cc1ccccc1

atom,x (Å),y (Å),z (Å)
C1,-3.541,-0.066,2.253
S2,-2.124,1.046,2.261
C3,-1.208,0.315,0.906
F4,-1.925,0.433,-0.280
C5,0.134,1.008,0.746
C6,0.982,0.355,-0.310
C7,0.838,0.698,-1.655
C8,1.603,0.070,-2.630
C9,2.522,-0.911,-2.274
C10,2.671,-1.261,-0.937
C11,1.904,-0.630,0.037
H12,-4.053,-0.015,1.296
H13,-3.233,-1.086,2.464
H14,-4.213,0.273,3.038
H15,-1.087,-0.755,1.082
H16,0.645,0.979,1.709
H17,-0.056,2.053,0.500
H18,0.121,1.457,-1.934
H19,1.483,0.349,-3.667
H20,3.120,-1.396,-3.032
H21,3.387,-2.019,-0.649
H22,2.030,-0.900,1.078

C3 [C@@H]: H15, F4, C5 clockwise seen from S2

C=C(/C=C/N)C(=O)OC

atom,x (Å),y (Å),z (Å)
C1,-0.307,-0.381,-2.118
C2,0.047,-0.300,-0.821
C3,1.188,-1.040,-0.306
C4,1.665,-1.035,0.952
N5,2.822,-1.687,1.342
C6,-0.777,0.542,0.097
O7,-0.756,0.484,1.303
O8,-1.580,1.394,-0.565
C9,-2.418,2.184,0.281
H10,-1.151,0.163,-2.506
H11,0.258,-1.006,-2.795
H12,1.710,-1.635,-1.050
H13,1.176,-0.464,1.725
H14,2.853,-1.966,2.306
H15,3.153,-2.405,0.721
H16,-3.002,2.805,-0.389
H17,-1.815,2.798,0.947
H18,-3.065,1.546,0.878

C3=C4 E: C2 and N5 on opposite sides

C[Si](C)(C)NC(=O)NBr

atom,x (Å),y (Å),z (Å)
C1,1.566,-1.403,-0.987
Si2,0.679,-0.207,0.130
C3,1.451,1.479,0.064
C4,0.595,-0.842,1.872
N5,-0.948,-0.137,-0.553
C6,-1.912,0.649,-0.021
O7,-1.750,1.363,0.954
N8,-3.208,0.567,-0.567
Br9,-3.407,0.188,-2.386
H10,1.612,-1.034,-2.012
H11,1.080,-2.379,-0.996
H12,2.591,-1.551,-0.645
H13,0.861,2.187,0.645
H14,2.462,1.456,0.474
H15,1.512,1.843,-0.962
H16,1.592,-0.879,2.316
H17,-0.027,-0.187,2.481
H18,0.173,-1.847,1.907
H19,-1.208,-0.683,-1.360
H20,-3.717,1.414,-0.354

COCCNC(=O)CN

atom,x (Å),y (Å),z (Å)
C1,2.926,-1.434,0.240
O2,1.851,-0.920,-0.511
C3,1.761,0.483,-0.403
C4,0.532,0.931,-1.159
N5,-0.679,0.391,-0.589
C6,-1.414,1.092,0.299
O7,-1.192,2.250,0.615
C8,-2.578,0.330,0.915
N9,-2.849,-0.942,0.251
H10,2.817,-1.190,1.301
H11,2.923,-2.512,0.118
H12,3.881,-1.034,-0.114
H13,2.656,0.956,-0.827
H14,1.681,0.781,0.648
H15,0.611,0.613,-2.198
H16,0.456,2.016,-1.122
H17,-0.889,-0.590,-0.668
H18,-2.296,0.135,1.949
H19,-3.422,1.022,0.940
H20,-3.442,-0.805,-0.556
H21,-3.334,-1.572,0.872

NC[C@@H]1CC[C@H]1Oc1ccccc1

atom,x (Å),y (Å),z (Å)
N1,0.699,-2.603,-0.150
C2,-0.036,-1.896,-1.198
C3,0.658,-0.605,-1.582
C4,2.102,-0.632,-2.138
C5,2.333,0.734,-1.455
C6,1.174,0.391,-0.521
O7,0.369,1.497,-0.176
C8,-0.605,1.313,0.760
C9,-1.396,2.430,1.033
C10,-2.411,2.348,1.971
C11,-2.651,1.155,2.651
C12,-1.858,0.050,2.376
C13,-0.833,0.114,1.432
H14,1.579,-2.948,-0.510
H15,0.178,-3.417,0.151
H16,-0.179,-2.494,-2.107
H17,-1.029,-1.666,-0.809
H18,0.028,-0.047,-2.280
H19,2.704,-1.410,-1.667
H20,2.224,-0.691,-3.216
H21,2.044,1.553,-2.112
H22,3.302,0.942,-1.009
H23,1.525,-0.132,0.370
H24,-1.197,3.348,0.498
H25,-3.019,3.219,2.174
H26,-3.443,1.091,3.383
H27,-2.031,-0.882,2.896
H28,-0.232,-0.762,1.236

O=C1N[C@@H](c2ccco2)[C@@H]1CCl

atom,x (Å),y (Å),z (Å)
O1,2.126,2.763,0.158
C2,1.375,1.843,0.338
N3,0.088,1.757,0.788
C4,-0.006,0.294,0.708
C5,-1.030,-0.243,-0.213
C6,-2.005,-1.175,-0.058
C7,-2.651,-1.294,-1.331
C8,-2.019,-0.424,-2.153
O9,-1.025,0.228,-1.491
C10,1.467,0.309,0.206
C11,2.492,-0.322,1.108
Cl12,2.304,-2.100,1.130
H13,-0.600,2.466,0.985
H14,-0.123,-0.186,1.680
H15,-2.224,-1.714,0.847
H16,-3.471,-1.938,-1.594
H17,-2.148,-0.155,-3.184
H18,1.572,-0.023,-0.824
H19,3.499,-0.107,0.764
H20,2.382,0.018,2.134

C4 [C@@H]: H14, C5, C10 clockwise seen from N3